**Vibrations, computed (isolated molecules, harmonic)**

**C1C[C@H]2CCO[C@]23CCNC[C@@H]3C1, C11H19NO**

Frequencies (harmonic, cm-1): 71, 140, 185, 196, 206, 262, 281, 312, 366, 408, 419, 443, 480, 532, 556, 587, 620, 665, 705, 783, 813, 845, 885, 895, 900, 910, 941, 964, 967, 980, 998, 1035, 1042, 1059, 1069, 1092, 1100, 1127, 1156, 1164, 1169, 1178, 1212, 1221, 1226, 1244, 1264, 1274, 1298, 1310, 1320, 1344, 1348, 1355, 1360, 1371, 1374, 1378, 1391, 1392, 1397, 1413, 1472, 1486, 1491, 1492, 1496, 1497, 1502, 1513, 1526, 2990, 3012, 3018, 3023, 3028, 3032, 3036, 3045, 3047, 3050, 3063, 3070, 3078, 3090, 3092, 3098, 3110, 3116, 3515
Zero-point energy: 771 kJ/mol
Entropy at 298.15 K (vibrations below 60 cm^-1 counted as 60): 419.4 J/(mol K)
Rotational constants (GHz): 1.131, 0.866, 0.612

**C1C[C@H]2CCO[C@@]23CCNC[C@@H]3C1, C11H19NO**

Frequencies (harmonic, cm-1): 119, 147, 164, 200, 226, 258, 270, 321, 350, 375, 442, 474, 490, 530, 563, 592, 616, 667, 741, 774, 793, 845, 848, 860, 901, 925, 929, 955, 968, 979, 997, 1014, 1029, 1041, 1064, 1098, 1124, 1139, 1163, 1169, 1175, 1192, 1198, 1200, 1226, 1235, 1262, 1276, 1290, 1304, 1311, 1333, 1346, 1358, 1360, 1366, 1369, 1372, 1393, 1407, 1427, 1465, 1485, 1490, 1491, 1497, 1504, 1510, 1512, 1519, 1532, 2972, 3008, 3031, 3035, 3041, 3042, 3047, 3049, 3055, 3067, 3073, 3082, 3086, 3095, 3098, 3100, 3105, 3121, 3501
Zero-point energy: 773 kJ/mol
Entropy at 298.15 K (vibrations below 60 cm^-1 counted as 60): 415.3 J/(mol K)
Rotational constants (GHz): 1.089, 0.878, 0.615

**C1C[C@H]2CCO[C@H]2CO1, C7H12O2**

Frequencies (harmonic, cm-1): 91, 163, 192, 298, 329, 388, 419, 510, 669, 690, 723, 816, 837, 877, 892, 913, 953, 991, 1033, 1043, 1048, 1066, 1082, 1146, 1165, 1195, 1219, 1224, 1253, 1270, 1293, 1325, 1335, 1351, 1358, 1385, 1394, 1398, 1410, 1427, 1481, 1486, 1498, 1509, 1541, 2968, 2970, 2985, 3038, 3041, 3054, 3066, 3082, 3092, 3109, 3113, 3118
Zero-point energy: 492 kJ/mol
Entropy at 298.15 K (vibrations below 60 cm^-1 counted as 60): 357.2 J/(mol K)
Rotational constants (GHz): 2.913, 1.572, 1.254

**C1C[C@H]2CCO[C@@H]2CO1, C7H12O2**

Frequencies (harmonic, cm-1): 91, 178, 209, 329, 340, 357, 439, 496, 528, 628, 686, 821, 845, 876, 918, 946, 973, 1007, 1007, 1017, 1086, 1114, 1139, 1164, 1176, 1182, 1205, 1223, 1237, 1273, 1294, 1312, 1324, 1341, 1353, 1377, 1389, 1409, 1419, 1431, 1487, 1503, 1504, 1513, 1535, 2967, 2985, 3001, 3009, 3040, 3049, 3058, 3090, 3092, 3113, 3120, 3124
Zero-point energy: 492 kJ/mol
Entropy at 298.15 K (vibrations below 60 cm^-1 counted as 60): 357.4 J/(mol K)
Rotational constants (GHz): 3.216, 1.422, 1.057

**C1C[C@H]2CCO[C@@H]2N1, C6H11NO**

Frequencies (harmonic, cm-1): 94, 113, 218, 340, 393, 540, 597, 616, 681, 814, 828, 873, 902, 920, 936, 982, 1004, 1022, 1060, 1117, 1152, 1163, 1190, 1200, 1209, 1238, 1249, 1290, 1300, 1310, 1344, 1370, 1400, 1413, 1436, 1456, 1504, 1507, 1529, 1532, 2883, 3035, 3043, 3047, 3054, 3064, 3086, 3104, 3121, 3128, 3568
Zero-point energy: 448 kJ/mol
Entropy at 298.15 K (vibrations below 60 cm^-1 counted as 60): 345.0 J/(mol K)
Rotational constants (GHz): 4.137, 1.918, 1.412

**C1C[C@H]2CCO[C@H]3CCOCC[C@@]23C1, C12H20O2**

Frequencies (harmonic, cm-1): 59, 124, 158, 182, 209, 243, 262, 275, 326, 361, 393, 412, 434, 447, 484, 514, 553, 580, 629, 656, 713, 792, 805, 841, 873, 910, 910, 920, 923, 952, 968, 986, 1014, 1024, 1032, 1064, 1075, 1091, 1108, 1132, 1142, 1161, 1170, 1178, 1197, 1211, 1226, 1252, 1262, 1270, 1282, 1294, 1315, 1317, 1321, 1331, 1339, 1349, 1367, 1374, 1382, 1397, 1402, 1408, 1418, 1422, 1432, 1471, 1475, 1492, 1494, 1500, 1505, 1509, 1520, 1525, 2946, 2969, 2975, 2993, 3016, 3033, 3037, 3040, 3040, 3052, 3063, 3079, 3086, 3089, 3091, 3099, 3102, 3108, 3110, 3123
Zero-point energy: 815 kJ/mol
Entropy at 298.15 K (vibrations below 60 cm^-1 counted as 60): 438.3 J/(mol K)
Rotational constants (GHz): 0.971, 0.705, 0.523